Vibrations (computed, isolated molecules, harmonic)

**CC[C@H]1CC[C@](/C=C(\Cl)c2ccc(NC)nc2)(B(O)O)C[C@H]1Cl, C16H23BCl2N2O2**

Vibrational wavenumbers, cm⁻¹: 26, 32, 41, 59, 65, 72, 79, 104, 110, 126, 127, 149, 174, 186, 194, 212, 216, 234, 239, 258, 276, 310, 343, 345, 380, 392, 406, 422, 436, 464, 488, 496, 498, 516, 531, 542, 567, 576, 602, 610, 647, 661, 685, 690, 747, 769, 771, 824, 828, 837, 847, 886, 916, 936, 951, 961, 963, 983, 994, 1004, 1018, 1035, 1038, 1066, 1073, 1090, 1095, 1117, 1124, 1155, 1157, 1160, 1188, 1193, 1220, 1253, 1265, 1276, 1283, 1291, 1306, 1308, 1325, 1328, 1338, 1355, 1361, 1366, 1382, 1387, 1398, 1409, 1416, 1418, 1422, 1472, 1477, 1479, 1488, 1494, 1498, 1499, 1506, 1518, 1532, 1569, 1610, 1654, 1678, 2973, 2984, 3007, 3008, 3032, 3033, 3037, 3074, 3076, 3079, 3084, 3085, 3099, 3108, 3118, 3144, 3160, 3181, 3186, 3213, 3640, 3855, 3891
Zero-point energy: 998.6 kJ/mol
Entropy at 298.15 K (vibrations below 60 cm^-1 counted as 60): 680.1 J/(mol K)
Rotational constants (GHz): 0.309, 0.134, 0.105

**CC[C@H]1CC[C@H](CC2CCCC2)[C@H](/C=C/[C@@H]2CCSC2)CC1, C21H36S**

Vibrational wavenumbers, cm⁻¹: 16, 24, 33, 39, 46, 66, 77, 82, 100, 109, 123, 139, 168, 176, 186, 222, 232, 236, 273, 278, 308, 319, 343, 365, 375, 409, 428, 442, 454, 487, 497, 520, 536, 578, 610, 638, 682, 703, 721, 756, 778, 785, 801, 836, 844, 848, 856, 872, 877, 902, 903, 905, 914, 927, 948, 950, 966, 989, 996, 999, 1011, 1018, 1033, 1037, 1047, 1047, 1068, 1073, 1083, 1086, 1106, 1106, 1120, 1126, 1131, 1135, 1157, 1174, 1180, 1201, 1206, 1209, 1222, 1231, 1236, 1246, 1252, 1271, 1276, 1284, 1288, 1295, 1299, 1303, 1309, 1319, 1327, 1328, 1331, 1335, 1342, 1345, 1348, 1353, 1357, 1365, 1372, 1376, 1384, 1388, 1395, 1401, 1410, 1414, 1417, 1431, 1483, 1484, 1487, 1492, 1492, 1495, 1495, 1498, 1499, 1501, 1506, 1506, 1510, 1515, 1522, 1717, 2975, 2994, 2996, 3008, 3010, 3011, 3015, 3017, 3017, 3024, 3028, 3030, 3034, 3035, 3039, 3039, 3049, 3054, 3054, 3055, 3060, 3061, 3064, 3068, 3073, 3082, 3089, 3094, 3098, 3106, 3106, 3110, 3118, 3121, 3125, 3138
Zero-point energy: 1402.6 kJ/mol
Entropy at 298.15 K (vibrations below 60 cm^-1 counted as 60): 676.2 J/(mol K)
Rotational constants (GHz): 0.289, 0.126, 0.097

**CC[C@H]1CC[C@H](C=O)[C@H]1/C(=N/O)C(=O)OC, C11H17NO4**

Vibrational wavenumbers, cm⁻¹: 21, 36, 42, 60, 83, 89, 96, 146, 152, 176, 185, 200, 227, 251, 260, 293, 308, 331, 354, 381, 389, 453, 528, 586, 626, 687, 706, 740, 775, 788, 839, 845, 867, 896, 932, 954, 984, 988, 996, 1025, 1049, 1056, 1077, 1107, 1133, 1138, 1179, 1183, 1208, 1215, 1226, 1255, 1270, 1287, 1316, 1324, 1332, 1347, 1353, 1372, 1392, 1409, 1416, 1417, 1433, 1478, 1489, 1496, 1497, 1506, 1510, 1511, 1521, 1704, 1776, 1787, 2918, 3027, 3030, 3037, 3046, 3058, 3065, 3070, 3075, 3083, 3101, 3110, 3114, 3120, 3154, 3189, 3846
Zero-point energy: 724.4 kJ/mol
Entropy at 298.15 K (vibrations below 60 cm^-1 counted as 60): 561.6 J/(mol K)
Rotational constants (GHz): 0.637, 0.421, 0.327